## Calculated conformers (isolated molecules, atoms numbered as in the SMILES, hydrogens last, ±0.1 kcal/mol)

### NCc1cccc(C(=O)NCS)c1

| conformer | shape | relative energy (kcal/mol) |
| --- | --- | --- |
| 1 | H14-N1-C2-C3 -174°; N1-C2-C3-C4 -150°; C6-C7-C8-O9 18°; C7-C8-N10-C11 173°; C8-N10-C11-S12 -74° | 0.00 |
| 2 | H14-N1-C2-C3 -66°; N1-C2-C3-C4 -43°; C6-C7-C8-O9 22°; C7-C8-N10-C11 173°; C8-N10-C11-S12 -74° | 0.46 |
| 3 | H14-N1-C2-C3 -174°; N1-C2-C3-C4 38°; C6-C7-C8-O9 -156°; C7-C8-N10-C11 -174°; C8-N10-C11-S12 76° | 0.72 |
| 4 | H14-N1-C2-C3 58°; N1-C2-C3-C4 -92°; C6-C7-C8-O9 25°; C7-C8-N10-C11 -173°; C8-N10-C11-S12 76° | 1.22 |
| 5 | H14-N1-C2-C3 59°; N1-C2-C3-C4 91°; C6-C7-C8-O9 -158°; C7-C8-N10-C11 176°; C8-N10-C11-S12 169° | 2.43 |

### CC(=O)O[C@@H]1C=C[C@H](CC#N)C=C1

| conformer | shape | relative energy (kcal/mol) |
| --- | --- | --- |
| 1 | C1-C2-O4-C5 -179°; C2-O4-C5-C6 -158°; C7-C8-C9-C10 60° | 0.00 |
| 2 | C1-C2-O4-C5 -179°; C2-O4-C5-C6 -157°; C7-C8-C9-C10 175° | 0.09 |
| 3 | C1-C2-O4-C5 -178°; C2-O4-C5-C6 -159°; C7-C8-C9-C10 -63° | 0.73 |

### CO[C@H]1NCN[C@]2(CCCc3nnc[nH]3)SCN(C(C)C)[C@H]12

| conformer | shape | relative energy (kcal/mol) |
| --- | --- | --- |
| 1 | C1-O2-C3-N4 71°; N6-C7-C8-C9 71°; C7-C8-C9-C10 -145°; C8-C9-C10-C11 69°; C9-C10-C11-N12 -168°; O2 on C3 equatorial; C8 on C7 equatorial; S16 on C7 axial; N18 on C22 equatorial; hydrogen bond N15-H···N6 2.15 Å | 0.00 |
| 2 | C1-O2-C3-N4 75°; N6-C7-C8-C9 79°; C7-C8-C9-C10 -61°; C8-C9-C10-C11 -60°; C9-C10-C11-N12 -60°; O2 on C3 equatorial; C8 on C7 equatorial; S16 on C7 axial; N18 on C22 equatorial | 4.12 |
| 3 | C1-O2-C3-N4 72°; N6-C7-C8-C9 56°; C7-C8-C9-C10 -98°; C8-C9-C10-C11 179°; C9-C10-C11-N12 -117°; O2 on C3 equatorial; C8 on C7 equatorial; S16 on C7 axial; N18 on C22 equatorial | 5.38 |
| 4 | C1-O2-C3-N4 -45°; N6-C7-C8-C9 -63°; C7-C8-C9-C10 70°; C8-C9-C10-C11 55°; C9-C10-C11-N12 -86°; O2 on C3 equatorial; C8 on C7 equatorial; S16 on C7 axial; N18 on C22 equatorial; hydrogen bond N6-H···N12 2.13 Å | 5.89 |
| 5 | C1-O2-C3-N4 74°; N6-C7-C8-C9 -55°; C7-C8-C9-C10 -176°; C8-C9-C10-C11 178°; C9-C10-C11-N12 -120°; O2 on C3 equatorial; C8 on C7 equatorial; S16 on C7 axial; N18 on C22 equatorial | 6.19 |

### CO[C@H]1NCN[C@]2(CCCc3nnc[nH]3)SCN(C(C)C)[C@@H]12

| conformer | shape | relative energy (kcal/mol) |
| --- | --- | --- |
| 1 | C1-O2-C3-N4 72°; N6-C7-C8-C9 -59°; C7-C8-C9-C10 -157°; C8-C9-C10-C11 64°; C9-C10-C11-N12 -162°; O2 on C3 axial; C8 on C7 axial; S16 on C7 equatorial; N18 on C22 equatorial | 0.00 |
| 2 | C1-O2-C3-N4 73°; N6-C7-C8-C9 -174°; C7-C8-C9-C10 -95°; C8-C9-C10-C11 178°; C9-C10-C11-N12 -120°; O2 on C3 axial; C8 on C7 axial; S16 on C7 equatorial; N18 on C22 equatorial | 4.20 |
| 3 | C1-O2-C3-N4 63°; N6-C7-C8-C9 -77°; C7-C8-C9-C10 63°; C8-C9-C10-C11 63°; C9-C10-C11-N12 -92°; hydrogen bond N6-H···N12 2.09 Å | 5.44 |
| 4 | C1-O2-C3-N4 154°; N6-C7-C8-C9 -177°; C7-C8-C9-C10 -173°; C8-C9-C10-C11 -66°; C9-C10-C11-N12 -24°; O2 on C3 axial; C8 on C7 axial; S16 on C7 equatorial; N18 on C22 equatorial | 6.04 |
| 5 | C1-O2-C3-N4 64°; N6-C7-C8-C9 -63°; C7-C8-C9-C10 173°; C8-C9-C10-C11 -179°; C9-C10-C11-N12 -127° | 6.76 |

### NC(=O)NS(=O)(=O)c1ccccc1

| conformer | shape | relative energy (kcal/mol) |
| --- | --- | --- |
| 1 | H14-N1-C2-O3 -162°; N1-C2-N4-S5 23°; C2-N4-S5-O6 -45°; N4-S5-C8-C9 -91°; hydrogen bond N1-H···O6 2.04 Å | 0.00 |
| 2 | H14-N1-C2-O3 -11°; N1-C2-N4-S5 23°; C2-N4-S5-O6 -47°; N4-S5-C8-C9 -97°; hydrogen bond N1-H···O6 2.06 Å | 0.03 |
| 3 | H14-N1-C2-O3 -14°; N1-C2-N4-S5 170°; C2-N4-S5-O6 -177°; N4-S5-C8-C9 89° | 4.88 |

### CC(=O)OCCCCS(C)(=O)=O

| conformer | shape | relative energy (kcal/mol) |
| --- | --- | --- |
| 1 | C1-C2-O4-C5 -176°; C2-O4-C5-C6 108°; O4-C5-C6-C7 -58°; C5-C6-C7-C8 -63°; C6-C7-C8-S9 178° | 0.00 |
| 2 | C1-C2-O4-C5 -180°; C2-O4-C5-C6 81°; O4-C5-C6-C7 59°; C5-C6-C7-C8 180°; C6-C7-C8-S9 180° | 1.05 |
| 3 | C1-C2-O4-C5 180°; C2-O4-C5-C6 -81°; O4-C5-C6-C7 179°; C5-C6-C7-C8 179°; C6-C7-C8-S9 -177° | 1.33 |
| 4 | C1-C2-O4-C5 -179°; C2-O4-C5-C6 82°; O4-C5-C6-C7 60°; C5-C6-C7-C8 -180°; C6-C7-C8-S9 174° | 1.37 |
| 5 | C1-C2-O4-C5 -179°; C2-O4-C5-C6 81°; O4-C5-C6-C7 50°; C5-C6-C7-C8 57°; C6-C7-C8-S9 171° | 1.52 |